Electron affinities of radicals, computed (isolated molecules, 298.15 K, ±0.5 kcal/mol):

| radical | anion | electron affinity (kcal/mol) |
| --- | --- | --- |
| C#CC1CCCC(C[NH])O1 | C#CC1CCCC(C[NH-])O1 | 21.3 |
| C#CC1CCC[C](C(N)=O)O1 | C#CC1CCC[C-](C(N)=O)O1 | 29.9 |
| C#CC1CCC[C](S(C)(=O)=O)O1 | C#CC1CCC[C-](S(C)(=O)=O)O1 | 40.1 |
| C#CC1CCCC(OC([CH2])=O)O1 | C#CC1CCCC(OC([CH2-])=O)O1 | 44.8 |
| C#CC1CCCC(C([CH2])=O)O1 | C#CC1CCCC(C([CH2-])=O)O1 | 47.1 |
| C#CC1CCCC(S([CH2])(=O)=O)O1 | C#CC1CCCC(S([CH2-])(=O)=O)O1 | 52.8 |
| C#CC1CCCC(C([NH])=O)O1 | C#CC1CCCC(C([NH-])=O)O1 | 68.2 |
| [C]#CC1CCCC(C(C)C)O1 | [C-]#CC1CCCC(C(C)C)O1 | 69.9 |
| [C]#CC1CCCC(CN)O1 | [C-]#CC1CCCC(CN)O1 | 73.4 |
| [C]#CC1CCCC(C(C)(C)C)O1 | [C-]#CC1CCCC(C(C)(C)C)O1 | 73.8 |
| [C]#CC1CCCC(C=C)O1 | [C-]#CC1CCCC(C=C)O1 | 74.4 |
| [C]#CC1CCCC(Cc2ccccc2)O1 | [C-]#CC1CCCC(Cc2ccccc2)O1 | 74.5 |
| [C]#CC1CCCC(OC(C)=O)O1 | [C-]#CC1CCCC(OC(C)=O)O1 | 75.9 |
| [C]#CC1CCCC(Cl)O1 | [C-]#CC1CCCC(Cl)O1 | 77.8 |
| [C]#CC1CCCC(C(N)=O)O1 | [C-]#CC1CCCC(C(N)=O)O1 | 78.9 |
| [C]#CC1CCCC(C(C)=O)O1 | [C-]#CC1CCCC(C(C)=O)O1 | 79.4 |
| [C]#CC1CCCC(C=O)O1 | [C-]#CC1CCCC(C=O)O1 | 79.5 |
| [C]#CC1CCCC(C(=O)O)O1 | [C-]#CC1CCCC(C(=O)O)O1 | 81.4 |
| [C]#CC1CCCC(S(C)(=O)=O)O1 | [C-]#CC1CCCC(S(C)(=O)=O)O1 | 84.7 |
| C#CC1CCCC(C([O])=O)O1 | C#CC1CCCC(C(=O)[O-])O1 | 86.4 |